## Bond lengths and angles, calculated (gas phase, atoms numbered as in the SMILES, hydrogens last)

### O=[N+]([O-])c1cnc(/C=C\c2ccncn2)[nH]1

| bond | length (Å) |
| --- | --- |
| O1=N2 | 1.223 |
| N2-O3 | 1.229 |
| N2-C4 | 1.421 |
| C4:C5 | 1.377 |
| C5:N6 | 1.355 |
| N6:C7 | 1.338 |
| C7-C8 | 1.444 |
| C8=C9 | 1.351 |
| C9-C10 | 1.462 |
| C10:C11 | 1.398 |
| C11:C12 | 1.383 |
| C12:N13 | 1.337 |
| N13:C14 | 1.329 |
| C14:N15 | 1.333 |
| C7:N16 | 1.351 |
| N16:C4 | 1.354 |
| N15:C10 | 1.344 |

| angle | value (degrees) |
| --- | --- |
| O1-N2-O3 | 125.6 |
| O1-N2-C4 | 117.3 |
| O3-N2-C4 | 117.1 |
| N2-C4-C5 | 131.3 |
| N2-C4-N16 | 121.2 |
| C5-C4-N16 | 107.5 |
| C4-C5-N6 | 108.9 |
| C5-N6-C7 | 105.6 |
| N6-C7-C8 | 121.8 |
| N6-C7-N16 | 111.7 |
| C8-C7-N16 | 126.5 |
| C7-C8-C9 | 132.7 |
| C8-C9-C10 | 132.3 |
| C9-C10-C11 | 118.5 |

### O=[N+]([O-])c1cnc(O[C@@]23CCNC[C@@H]2CCC[C@@H]2CCC[C@@H]23)o1

| bond | length (Å) |
| --- | --- |
| O1=N2 | 1.226 |
| N2-O3 | 1.221 |
| N2-C4 | 1.420 |
| C4:C5 | 1.349 |
| C5:N6 | 1.384 |
| N6:C7 | 1.304 |
| C7-O8 | 1.300 |
| O8-C9 | 1.494 |
| C9-C10 | 1.525 |
| C10-C11 | 1.524 |
| C11-N12 | 1.458 |
| N12-C13 | 1.459 |
| C13-C14 | 1.534 |
| C14-C15 | 1.533 |
| C15-C16 | 1.523 |
| C16-C17 | 1.525 |
| C17-C18 | 1.520 |
| C18-C19 | 1.526 |
| C19-C20 | 1.523 |
| C20-C21 | 1.535 |
| C21-C22 | 1.556 |
| C7:O23 | 1.352 |
| O23:C4 | 1.361 |
| C14-C9 | 1.540 |
| C22-C18 | 1.555 |
| C22-C9 | 1.538 |

| angle | value (degrees) |
| --- | --- |
| O1-N2-O3 | 126.2 |
| O1-N2-C4 | 115.7 |
| O3-N2-C4 | 118.1 |
| N2-C4-C5 | 132.0 |
| N2-C4-O23 | 118.3 |
| C5-C4-O23 | 109.6 |
| C4-C5-N6 | 108.4 |
| C5-N6-C7 | 103.9 |
| N6-C7-O8 | 132.2 |
| N6-C7-O23 | 115.2 |
| O8-C7-O23 | 112.6 |
| C7-O8-C9 | 122.5 |
| O8-C9-C10 | 100.8 |
| O8-C9-C14 | 106.9 |

### O=[N+]([O-])c1cnc(O[C@@]23CCNC[C@@H]2CCC[C@H]2CCC[C@@H]23)o1

| bond | length (Å) |
| --- | --- |
| O1=N2 | 1.221 |
| N2-O3 | 1.226 |
| N2-C4 | 1.420 |
| C4:C5 | 1.349 |
| C5:N6 | 1.384 |
| N6:C7 | 1.304 |
| C7-O8 | 1.301 |
| O8-C9 | 1.488 |
| C9-C10 | 1.528 |
| C10-C11 | 1.521 |
| C11-N12 | 1.458 |
| N12-C13 | 1.457 |
| C13-C14 | 1.529 |
| C14-C15 | 1.536 |
| C15-C16 | 1.532 |
| C16-C17 | 1.533 |
| C17-C18 | 1.522 |
| C18-C19 | 1.530 |
| C19-C20 | 1.523 |
| C20-C21 | 1.531 |
| C21-C22 | 1.553 |
| C7:O23 | 1.351 |
| O23:C4 | 1.361 |
| C14-C9 | 1.537 |
| C22-C18 | 1.547 |
| C22-C9 | 1.534 |

| angle | value (degrees) |
| --- | --- |
| O1-N2-O3 | 126.2 |
| O1-N2-C4 | 118.1 |
| O3-N2-C4 | 115.7 |
| N2-C4-C5 | 132.0 |
| N2-C4-O23 | 118.3 |
| C5-C4-O23 | 109.6 |
| C4-C5-N6 | 108.4 |
| C5-N6-C7 | 103.8 |
| N6-C7-O8 | 132.0 |
| N6-C7-O23 | 115.3 |
| O8-C7-O23 | 112.7 |
| C7-O8-C9 | 121.9 |
| O8-C9-C10 | 101.0 |
| O8-C9-C14 | 107.6 |

### O=[N+]([O-])c1cncc2ccncc12

| bond | length (Å) |
| --- | --- |
| O1=N2 | 1.223 |
| N2-O3 | 1.221 |
| N2-C4 | 1.464 |
| C4:C5 | 1.369 |
| C5:N6 | 1.356 |
| N6:C7 | 1.310 |
| C7:C8 | 1.420 |
| C8:C9 | 1.410 |
| C9:C10 | 1.368 |
| C10:N11 | 1.358 |
| N11:C12 | 1.313 |
| C12:C13 | 1.424 |
| C13:C4 | 1.418 |
| C13:C8 | 1.411 |

| angle | value (degrees) |
| --- | --- |
| O1-N2-O3 | 125.1 |
| O1-N2-C4 | 117.6 |
| O3-N2-C4 | 117.3 |
| N2-C4-C5 | 116.8 |
| N2-C4-C13 | 121.9 |
| C5-C4-C13 | 121.2 |
| C4-C5-N6 | 123.0 |
| C5-N6-C7 | 117.3 |
| N6-C7-C8 | 124.2 |
| C7-C8-C9 | 122.4 |
| C7-C8-C13 | 119.0 |
| C9-C8-C13 | 118.6 |
| C8-C9-C10 | 118.7 |
| C9-C10-N11 | 123.4 |

### O=[N+]([O-])c1cnccc1S(=O)(=O)N(CO)c1cc[nH]c1

| bond | length (Å) |
| --- | --- |
| O1=N2 | 1.227 |
| N2-O3 | 1.213 |
| N2-C4 | 1.467 |
| C4:C5 | 1.389 |
| C5:N6 | 1.329 |
| N6:C7 | 1.335 |
| C7:C8 | 1.389 |
| C8:C9 | 1.391 |
| C9-S10 | 1.780 |
| S10=O11 | 1.421 |
| S10=O12 | 1.423 |
| S10-N13 | 1.631 |
| N13-C14 | 1.464 |
| C14-O15 | 1.401 |
| N13-C16 | 1.423 |
| C16:C17 | 1.421 |
| C17:C18 | 1.371 |
| C18:N19 | 1.369 |
| N19:C20 | 1.366 |
| C9:C4 | 1.387 |
| C20:C16 | 1.379 |

| angle | value (degrees) |
| --- | --- |
| O1-N2-O3 | 125.4 |
| O1-N2-C4 | 117.4 |
| O3-N2-C4 | 117.0 |
| N2-C4-C5 | 115.9 |
| N2-C4-C9 | 123.8 |
| C5-C4-C9 | 120.4 |
| C4-C5-N6 | 122.6 |
| C5-N6-C7 | 117.3 |
| N6-C7-C8 | 123.8 |
| C7-C8-C9 | 119.0 |
| C8-C9-S10 | 118.3 |
| C8-C9-C4 | 116.9 |
| S10-C9-C4 | 124.8 |
| C9-S10-O11 | 105.1 |

### O=[N+]([O-])c1cncn1CO

| bond | length (Å) |
| --- | --- |
| O1=N2 | 1.235 |
| N2-O3 | 1.219 |
| N2-C4 | 1.419 |
| C4:C5 | 1.372 |
| C5:N6 | 1.360 |
| N6:C7 | 1.320 |
| C7:N8 | 1.353 |
| N8-C9 | 1.463 |
| C9-O10 | 1.385 |
| N8:C4 | 1.376 |

| angle | value (degrees) |
| --- | --- |
| O1-N2-O3 | 124.6 |
| O1-N2-C4 | 118.1 |
| O3-N2-C4 | 117.3 |
| N2-C4-C5 | 128.6 |
| N2-C4-N8 | 124.0 |
| C5-C4-N8 | 107.3 |
| C4-C5-N6 | 109.4 |
| C5-N6-C7 | 105.2 |
| N6-C7-N8 | 113.4 |
| C7-N8-C9 | 125.5 |
| C7-N8-C4 | 104.7 |
| C9-N8-C4 | 129.7 |
| N8-C9-O10 | 112.7 |